# Conformers, computed (gas phase, atoms numbered as in the SMILES, hydrogens last, from a machine-learned potential, ±0.004 eV)

## C[Si](C)(C)CC(=O)[C@@H]1CC[C@@H](O)[C@@]1(F)NC[C@@H]1C[C@@H](C(F)(F)F)O1

conformer: shape, energy above the lowest (eV)
1: C1-Si2-C5-C6 40°; Si2-C5-C6-O7 -85°; C5-C6-C8-C9 -3°; C10-C11-O12-H42 150°; C11-C13-N15-C16 -72°; hydrogen bond O12-H···N15 2.26 Å; hydrogen bond N15-H···O7 2.06 Å, 0.000
2: C1-Si2-C5-C6 -68°; Si2-C5-C6-O7 83°; C5-C6-C8-C9 12°; C10-C11-O12-H42 150°; C11-C13-N15-C16 -75°; hydrogen bond O12-H···N15 2.26 Å; hydrogen bond N15-H···O7 2.16 Å, 0.073
3: C1-Si2-C5-C6 -67°; Si2-C5-C6-O7 83°; C5-C6-C8-C9 10°; C10-C11-O12-H42 144°; C11-C13-N15-C16 -73°; hydrogen bond O12-H···N15 2.21 Å; hydrogen bond N15-H···O7 2.16 Å, 0.075
4: C1-Si2-C5-C6 57°; Si2-C5-C6-O7 66°; C5-C6-C8-C9 32°; C10-C11-O12-H42 147°; C11-C13-N15-C16 171°; hydrogen bond O12-H···N15 2.18 Å, 0.099
5: C1-Si2-C5-C6 -176°; Si2-C5-C6-O7 84°; C5-C6-C8-C9 -19°; C10-C11-O12-H42 147°; C11-C13-N15-C16 -84°; hydrogen bond O12-H···N15 2.17 Å; hydrogen bond N15-H···O7 2.02 Å, 0.162

## C[Si](C)(C)CC(=O)[C@@H]1CC[C@@H](O)[C@@]1(F)NC[C@@H]1C[C@H](C(F)(F)F)O1

1: C1-Si2-C5-C6 53°; Si2-C5-C6-O7 83°; C5-C6-C8-C9 -28°; C10-C11-O12-H42 148°; C11-C13-N15-C16 -67°; hydrogen bond O12-H···N15 2.22 Å; hydrogen bond N15-H···O7 2.06 Å, 0.000
2: C1-Si2-C5-C6 76°; Si2-C5-C6-O7 85°; C5-C6-C8-C9 -125°; C10-C11-O12-H42 -157°; C11-C13-N15-C16 -178°, 0.030
3: C1-Si2-C5-C6 25°; Si2-C5-C6-O7 -70°; C5-C6-C8-C9 25°; C10-C11-O12-H42 142°; C11-C13-N15-C16 171°; hydrogen bond O12-H···N15 2.14 Å, 0.061
4: C1-Si2-C5-C6 47°; Si2-C5-C6-O7 36°; C5-C6-C8-C9 -152°; C10-C11-O12-H42 -162°; C11-C13-N15-C16 -174°, 0.105
5: C1-Si2-C5-C6 65°; Si2-C5-C6-O7 -10°; C5-C6-C8-C9 -34°; C10-C11-O12-H42 148°; C11-C13-N15-C16 -59°; hydrogen bond O12-H···N15 2.26 Å; hydrogen bond N15-H···O7 2.11 Å, 0.179

## C[Si](C)(C)CC(=O)[C@@H]1CC[C@@H](O)[C@@]1(F)NC[C@H]1C[C@@H](C(F)(F)F)O1

1: C1-Si2-C5-C6 161°; Si2-C5-C6-O7 -84°; C5-C6-C8-C9 -5°; C10-C11-O12-H42 150°; C11-C13-N15-C16 -67°; hydrogen bond O12-H···N15 2.26 Å; hydrogen bond N15-H···O7 2.09 Å, 0.000
2: C1-Si2-C5-C6 -68°; Si2-C5-C6-O7 83°; C5-C6-C8-C9 10°; C10-C11-O12-H42 148°; C11-C13-N15-C16 -73°; hydrogen bond O12-H···N15 2.24 Å; hydrogen bond N15-H···O7 2.15 Å, 0.071
3: C1-Si2-C5-C6 59°; Si2-C5-C6-O7 84°; C5-C6-C8-C9 -21°; C10-C11-O12-H42 143°; C11-C13-N15-C16 -71°; hydrogen bond O12-H···N15 2.20 Å; hydrogen bond N15-H···O7 2.04 Å, 0.099
4: C1-Si2-C5-C6 -179°; Si2-C5-C6-O7 -84°; C5-C6-C8-C9 -171°; C10-C11-O12-H42 -174°; C11-C13-N15-C16 -61°; hydrogen bond O12-H···O24 1.97 Å, 0.147
5: C1-Si2-C5-C6 169°; Si2-C5-C6-O7 30°; C5-C6-C8-C9 -20°; C10-C11-O12-H42 147°; C11-C13-N15-C16 -68°; hydrogen bond O12-H···N15 2.22 Å; hydrogen bond N15-H···O7 2.10 Å, 0.153

## C[Si](C)(C)CC(=O)[C@@H]1CC[C@@H](O)[C@]1(F)NC[C@@H]1C[C@H](C(F)(F)F)O1

1: C1-Si2-C5-C6 -179°; Si2-C5-C6-O7 -89°; C5-C6-C8-C9 -133°; C10-C11-O12-H42 58°; C11-C13-N15-C16 178°, 0.000
2: C1-Si2-C5-C6 -56°; Si2-C5-C6-O7 -85°; C5-C6-C8-C9 -144°; C10-C11-O12-H42 62°; C11-C13-N15-C16 52°, 0.006
3: C1-Si2-C5-C6 -86°; Si2-C5-C6-O7 -92°; C5-C6-C8-C9 180°; C10-C11-O12-H42 162°; C11-C13-N15-C16 64°, 0.008
4: C1-Si2-C5-C6 64°; Si2-C5-C6-O7 -83°; C5-C6-C8-C9 -145°; C10-C11-O12-H42 63°; C11-C13-N15-C16 52°, 0.125
5: C1-Si2-C5-C6 -73°; Si2-C5-C6-O7 59°; C5-C6-C8-C9 33°; C10-C11-O12-H42 61°; C11-C13-N15-C16 -179°, 0.152

## CS(=O)(=O)C/C=C/C(=O)CS

1: C1-S2-C5-C6 -61°; S2-C5-C6-C7 121°; C6-C7-C8-O9 -175°; C7-C8-C10-S11 78°; C8-C10-S11-H21 62°, 0.000
2: C1-S2-C5-C6 63°; S2-C5-C6-C7 -119°; C6-C7-C8-O9 -4°; C7-C8-C10-S11 69°; C8-C10-S11-H21 61°, 0.015
3: C1-S2-C5-C6 68°; S2-C5-C6-C7 -117°; C6-C7-C8-O9 -180°; C7-C8-C10-S11 80°; C8-C10-S11-H21 60°, 0.022
4: C1-S2-C5-C6 -69°; S2-C5-C6-C7 117°; C6-C7-C8-O9 -180°; C7-C8-C10-S11 176°; C8-C10-S11-H21 8°, 0.040
5: C1-S2-C5-C6 174°; S2-C5-C6-C7 117°; C6-C7-C8-O9 -175°; C7-C8-C10-S11 -81°; C8-C10-S11-H21 -59°, 0.072

## COc1nnn[nH]1

1: C1-O2-C3-N4 0°, 0.000
2: C1-O2-C3-N4 180°, 0.241